Vibrations of Brc1ccc2ccccc2n1, C9H6BrN, calculated (isolated molecules, harmonic):

Vibrational wavenumbers, cm⁻¹: 88, 171, 179, 265, 276, 400, 422, 481, 527, 528, 585, 629, 663, 761, 779, 793, 833, 856, 886, 954, 976, 992, 1005, 1036, 1106, 1150, 1160, 1167, 1231, 1278, 1322, 1368, 1411, 1453, 1493, 1538, 1606, 1631, 1666, 3179, 3186, 3192, 3205, 3215, 3228
Zero-point energy: 78.4 kcal/mol
Entropy at 298.15 K (vibrations below 60 cm^-1 counted as 60): 383.8 J/(mol K)
Rotational constants (GHz): 2.662, 0.403, 0.350